**Conformers of COc1ccc(CC[C@@H](Cl)SC)cc1, calculated (isolated molecules, atoms numbered as in the SMILES, hydrogens last, from a machine-learned potential, ±0.004 eV)**

conformer: shape | energy above the lowest (eV)
1: C1-O2-C3-C4 1°; C5-C6-C7-C8 -105°; C6-C7-C8-C9 58°; C7-C8-C9-Cl10 61°; C8-C9-S11-C12 172° | 0.000
2: C1-O2-C3-C4 0°; C5-C6-C7-C8 103°; C6-C7-C8-C9 -57°; C7-C8-C9-Cl10 171°; C8-C9-S11-C12 170° | 0.014
3: C1-O2-C3-C4 -180°; C5-C6-C7-C8 104°; C6-C7-C8-C9 -56°; C7-C8-C9-Cl10 171°; C8-C9-S11-C12 170° | 0.016
4: C1-O2-C3-C4 180°; C5-C6-C7-C8 100°; C6-C7-C8-C9 -58°; C7-C8-C9-Cl10 172°; C8-C9-S11-C12 171° | 0.017
5: C1-O2-C3-C4 180°; C5-C6-C7-C8 104°; C6-C7-C8-C9 -59°; C7-C8-C9-Cl10 175°; C8-C9-S11-C12 -55° | 0.041